Relaxed molecules: calculated positions (Å); atoms in the order of the SMILES, hydrogens last

CN(C)NC(=S)NCc1ccccc1:

Positions:
C1 -0.095 2.295 -1.514
N2 0.689 1.242 -2.150
C3 0.952 1.529 -3.552
N4 1.913 1.074 -1.476
C5 1.985 0.156 -0.455
S6 3.215 0.261 0.664
N7 1.027 -0.777 -0.492
C8 0.839 -1.809 0.507
C9 -0.349 -1.522 1.388
C10 -0.361 -0.375 2.186
C11 -1.456 -0.094 2.991
C12 -2.551 -0.955 3.009
C13 -2.544 -2.097 2.220
C14 -1.446 -2.376 1.411
H15 -1.046 2.393 -2.035
H16 0.425 3.262 -1.540
H17 -0.285 2.021 -0.479
H18 1.518 0.708 -3.983
H19 0.001 1.626 -4.072
H20 1.519 2.460 -3.683
H21 2.460 1.908 -1.295
H22 0.317 -0.626 -1.195
H23 0.710 -2.767 0.005
H24 1.758 -1.847 1.092
H25 0.499 0.285 2.175
H26 -1.455 0.792 3.610
H27 -3.403 -0.735 3.638
H28 -3.392 -2.768 2.230
H29 -1.442 -3.267 0.794

Double bond: C5=S6
Aromatic bonds: C9:C10, C9:C14, C10:C11, C11:C12, C12:C13, C13:C14

Angles: C1–N2–C3 112°, C1–N2–N4 110°, C3–N2–N4 109°, N2–N4–C5 119°, N4–C5–S6 120°, N4–C5–N7 114°, S6–C5–N7 126°, C5–N7–C8 125°, N7–C8–C9 112°, C8–C9–C10 120°, C8–C9–C14 121°, C10–C9–C14 119°, C9–C10–C11 120°, C10–C11–C12 120°, C11–C12–C13 120°, C12–C13–C14 120°, C9–C14–C13 121°

C[S@@](=O)C[C@@H](CO)c1ccncc1:

Positions:
C1 -3.675 0.507 0.830
S2 -2.217 -0.023 1.727
O3 -2.338 -1.505 1.861
C4 -1.047 0.289 0.386
C5 0.410 0.048 0.790
C6 0.632 -1.361 1.369
O7 -0.008 -2.374 0.626
C8 1.281 0.332 -0.410
C9 1.985 1.528 -0.515
C10 2.757 1.768 -1.646
N11 2.871 0.911 -2.661
C12 2.194 -0.236 -2.552
C13 1.395 -0.571 -1.466
H14 -3.612 1.576 0.633
H15 -4.528 0.295 1.468
H16 -3.745 -0.064 -0.094
H17 -1.337 -0.374 -0.432
H18 -1.188 1.327 0.076
H19 0.674 0.766 1.572
H20 1.700 -1.575 1.367
H21 0.288 -1.378 2.406
H22 -0.922 -2.396 0.947
H23 1.942 2.266 0.276
H24 3.314 2.692 -1.738
H25 2.296 -0.926 -3.381
H26 0.878 -1.520 -1.436

Double bond: S2=O3
Aromatic bonds: C8:C9, C8:C13, C9:C10, C10:N11, N11:C12, C12:C13

Angles: C1–S2–O3 106°, C1–S2–C4 96°, O3–S2–C4 107°, S2–C4–C5 113°, C4–C5–C6 112°, C4–C5–C8 108°, C6–C5–C8 113°, C5–C6–O7 113°, C5–C8–C9 121°, C5–C8–C13 122°, C9–C8–C13 117°, C8–C9–C10 119°, C9–C10–N11 124°, C10–N11–C12 117°, N11–C12–C13 124°, C8–C13–C12 119°